Bonds broken and formed (calculated, isolated molecules, 298.15 K, bond dissociation enthalpies in kJ/mol, from a machine-learned potential, ±1.9 kJ/mol)

CS(=O)C(C)(N)O + C (methane) -> CS(C)=O (dimethyl sulfoxide) + CC(N)O; broken S-C in CS(=O)C(C)(N)O 223.6, C-H in C (methane) 438.0; formed S-C in CS(C)=O (dimethyl sulfoxide) 227.0, C-H in CC(N)O 392.2; ΔH 661.6 - 619.2 = 42.4 kJ/mol